**Computed conformers (isolated molecules, atoms numbered as in the SMILES, hydrogens last, machine-learned potential, ±0.4 kJ/mol)**

**CC(=O)Nc1c(Cl)cccc1C(=O)N[C@@H]1CCC[C@@H](S(N)(=O)=O)C1**

| conformer | shape | ΔE (kJ/mol) |
| --- | --- | --- |
| 1 | C1-C2-N4-C5 175°; C2-N4-C5-C6 64°; C10-C11-C12-O13 142°; C11-C12-N14-C15 -180°; C12-N14-C15-C16 -165°; N14 on C15 equatorial; S20 on C19 axial; hydrogen bond N4-H···O13 2.01 Å | 0.00 |
| 2 | C1-C2-N4-C5 -8°; C2-N4-C5-C6 -110°; C10-C11-C12-O13 27°; C11-C12-N14-C15 179°; C12-N14-C15-C16 -164°; N14 on C15 equatorial; S20 on C19 axial | 3.90 |
| 3 | C1-C2-N4-C5 178°; C2-N4-C5-C6 134°; C10-C11-C12-O13 126°; C11-C12-N14-C15 -176°; C12-N14-C15-C16 60°; N14 on C15 equatorial; S20 on C19 axial | 6.60 |
| 4 | C1-C2-N4-C5 -171°; C2-N4-C5-C6 -64°; C10-C11-C12-O13 -144°; C11-C12-N14-C15 179°; C12-N14-C15-C16 -162°; N14 on C15 equatorial; S20 on C19 axial; hydrogen bond N4-H···O13 1.98 Å | 8.92 |
| 5 | C1-C2-N4-C5 -171°; C2-N4-C5-C6 -65°; C10-C11-C12-O13 -143°; C11-C12-N14-C15 -179°; C12-N14-C15-C16 -123°; N14 on C15 equatorial; S20 on C19 axial; hydrogen bond N4-H···O13 1.98 Å | 10.64 |

**CC(=O)Nc1c(Cl)cccc1C(=O)N[C@@H]1CCC[C@H](S(N)(=O)=O)C1**

| conformer | shape | ΔE (kJ/mol) |
| --- | --- | --- |
| 1 | C1-C2-N4-C5 -9°; C2-N4-C5-C6 77°; C10-C11-C12-O13 120°; C11-C12-N14-C15 -154°; C12-N14-C15-C16 -171°; N14 on C15 equatorial; S20 on C19 equatorial; hydrogen bond N21-H···O3 1.95 Å | 0.00 |
| 2 | C1-C2-N4-C5 170°; C2-N4-C5-C6 65°; C10-C11-C12-O13 141°; C11-C12-N14-C15 -175°; C12-N14-C15-C16 -160°; N14 on C15 equatorial; S20 on C19 equatorial; hydrogen bond N4-H···O13 2.01 Å | 7.10 |
| 3 | C1-C2-N4-C5 175°; C2-N4-C5-C6 63°; C10-C11-C12-O13 145°; C11-C12-N14-C15 180°; C12-N14-C15-C16 -77°; N14 on C15 equatorial; S20 on C19 equatorial; hydrogen bond N4-H···O13 1.97 Å | 7.93 |
| 4 | C1-C2-N4-C5 170°; C2-N4-C5-C6 65°; C10-C11-C12-O13 142°; C11-C12-N14-C15 179°; C12-N14-C15-C16 -82°; N14 on C15 equatorial; S20 on C19 equatorial; hydrogen bond N4-H···O13 1.99 Å | 7.98 |
| 5 | C1-C2-N4-C5 168°; C2-N4-C5-C6 -121°; C10-C11-C12-O13 31°; C11-C12-N14-C15 -176°; C12-N14-C15-C16 59°; N14 on C15 equatorial; S20 on C19 equatorial | 16.86 |

**CC(=O)Nc1c(F)c(/C=N\O)nc(CNN)c1Br**

| conformer | shape | ΔE (kJ/mol) |
| --- | --- | --- |
| 1 | C1-C2-N4-C5 -172°; C2-N4-C5-C6 116°; C6-C8-C9-N10 -178°; C9-N10-O11-H24 1°; N12-C13-C14-N15 11°; hydrogen bond O11-H···N12 1.74 Å | 0.00 |
| 2 | C1-C2-N4-C5 -171°; C2-N4-C5-C6 118°; C6-C8-C9-N10 -180°; C9-N10-O11-H24 1°; N12-C13-C14-N15 98°; hydrogen bond O11-H···N12 1.75 Å | 3.15 |
| 3 | C1-C2-N4-C5 -175°; C2-N4-C5-C6 116°; C6-C8-C9-N10 -180°; C9-N10-O11-H24 1°; N12-C13-C14-N15 5°; hydrogen bond O11-H···N12 1.71 Å | 7.45 |
| 4 | C1-C2-N4-C5 -172°; C2-N4-C5-C6 117°; C6-C8-C9-N10 174°; C9-N10-O11-H24 1°; N12-C13-C14-N15 2°; hydrogen bond O11-H···N12 1.77 Å | 9.57 |
| 5 | C1-C2-N4-C5 3°; C2-N4-C5-C6 -55°; C6-C8-C9-N10 175°; C9-N10-O11-H24 1°; N12-C13-C14-N15 6°; hydrogen bond O11-H···N12 1.75 Å | 10.31 |

**CC(=O)Nc1c(F)cc2[nH]c(/C=C/C#N)nc2c1/C=C/NO**

| conformer | shape | ΔE (kJ/mol) |
| --- | --- | --- |
| 1 | C1-C2-N4-C5 7°; C2-N4-C5-C6 99°; N10-C11-C12-C13 180°; C17-C18-C19-C20 -7°; C19-C20-N21-O22 -20° | 0.00 |
| 2 | C1-C2-N4-C5 -179°; C2-N4-C5-C6 66°; N10-C11-C12-C13 -177°; C17-C18-C19-C20 11°; C19-C20-N21-O22 -19° | 1.15 |
| 3 | C1-C2-N4-C5 -173°; C2-N4-C5-C6 109°; N10-C11-C12-C13 178°; C17-C18-C19-C20 -10°; C19-C20-N21-O22 16° | 2.12 |
| 4 | C1-C2-N4-C5 -171°; C2-N4-C5-C6 118°; N10-C11-C12-C13 178°; C17-C18-C19-C20 -12°; C19-C20-N21-O22 18° | 2.48 |

**CC(=O)Nc1c(F)cc2[nH]c(/C=C\C#N)nc2c1/C=C/NO**

| conformer | shape | ΔE (kJ/mol) |
| --- | --- | --- |
| 1 | C1-C2-N4-C5 0°; C2-N4-C5-C6 76°; N10-C11-C12-C13 0°; C17-C18-C19-C20 2°; C19-C20-N21-O22 -20° | 0.00 |
| 2 | C1-C2-N4-C5 -170°; C2-N4-C5-C6 112°; N10-C11-C12-C13 0°; C17-C18-C19-C20 -3°; C19-C20-N21-O22 -18° | 0.03 |
| 3 | C1-C2-N4-C5 -179°; C2-N4-C5-C6 66°; N10-C11-C12-C13 0°; C17-C18-C19-C20 8°; C19-C20-N21-O22 -19° | 1.72 |
| 4 | C1-C2-N4-C5 -7°; C2-N4-C5-C6 98°; N10-C11-C12-C13 0°; C17-C18-C19-C20 175°; C19-C20-N21-O22 -19° | 6.36 |
| 5 | C1-C2-N4-C5 3°; C2-N4-C5-C6 96°; N10-C11-C12-C13 0°; C17-C18-C19-C20 175°; C19-C20-N21-O22 142° | 12.07 |

**CC(=O)Nc1c(F)cc2[nH]c(/C=C\C#N)nc2c1/C=C\NO**

| conformer | shape | ΔE (kJ/mol) |
| --- | --- | --- |
| 1 | C1-C2-N4-C5 8°; C2-N4-C5-C6 102°; N10-C11-C12-C13 -1°; C17-C18-C19-C20 -27°; C19-C20-N21-O22 160°; hydrogen bond N21-H···N16 1.90 Å | 0.00 |
| 2 | C1-C2-N4-C5 2°; C2-N4-C5-C6 -67°; N10-C11-C12-C13 0°; C17-C18-C19-C20 -28°; C19-C20-N21-O22 160°; hydrogen bond N21-H···N16 1.90 Å | 1.16 |
| 3 | C1-C2-N4-C5 170°; C2-N4-C5-C6 -109°; N10-C11-C12-C13 -1°; C17-C18-C19-C20 -32°; C19-C20-N21-O22 163°; hydrogen bond N21-H···N16 1.92 Å | 3.48 |
| 4 | C1-C2-N4-C5 -7°; C2-N4-C5-C6 67°; N10-C11-C12-C13 0°; C17-C18-C19-C20 39°; C19-C20-N21-O22 26°; hydrogen bond O22-H···N16 1.87 Å | 9.94 |